Isomers, calculated (isolated molecules, 298.15 K)

**C13H21BN2O6S (±1.4 kJ/mol)**

isomer,enthalpy above the lowest of these (kJ/mol)
C[C@@H]1C[C@@H]1[C@@H](B(O)O)N(C(=O)O)[C@@H]1S[C@H](C=O)CC[C@H]1C(N)=O,0
C[C@@H]1C[C@H]1[C@@H](B(O)O)N(C(=O)O)[C@@H]1S[C@@H](C=O)CC[C@@H]1C(N)=O,11
C[C@@H]1C[C@@H]1[C@H](B(O)O)N(C(=O)O)[C@@H]1S[C@@H](C=O)CC[C@@H]1C(N)=O,15
C[C@@H]1C[C@@H]1[C@@H](B(O)O)N(C(=O)O)[C@H]1S[C@@H](C=O)CC[C@H]1C(N)=O,39

**C11H19ClF2N5OP (±1.3 kJ/mol)**

isomer,enthalpy above the lowest of these (kJ/mol)
CN(C)[C@@H](N(C/C=N\O)c1cnn(C(F)(F)Cl)c1)P(C)C,0
CN(C)[C@@H](N(C/C=N/O)c1cnn(C(F)(F)Cl)c1)P(C)C,3

**C12H12N4O3S (±4 kJ/mol)**

isomer,enthalpy above the lowest of these (kJ/mol)
O=C(Nc1cnsn1)Nc1ccccc1C(=O)CCO,0
O=C(Nc1ncnc2c1SCO2)c1[nH]ccc1CCO,35
COc1nscc1C(=O)N/C(=N\c1ccccc1)NO,191
COC(=O)c1nnccc1[C@@H](C(C)=O)c1nnsc1C,234
O=C(C[C@@H](O)c1ccc2scnc2n1)N1C[C@@H]1/C=N/O,274